Computed conformers (isolated molecules, atoms numbered as in the SMILES, hydrogens last, from a machine-learned potential, ±0.4 kJ/mol)

**C=C(/C=C\CC)CC**

| conformer | shape | ΔE (kJ/mol) |
| --- | --- | --- |
| 1 | C1-C2-C3-C4 -47°; C3-C4-C5-C6 -132°; C1-C2-C7-C8 116° | 0.00 |
| 2 | C1-C2-C3-C4 -49°; C3-C4-C5-C6 110°; C1-C2-C7-C8 -2° | 1.18 |
| 3 | C1-C2-C3-C4 173°; C3-C4-C5-C6 -109°; C1-C2-C7-C8 105° | 4.00 |
| 4 | C1-C2-C3-C4 180°; C3-C4-C5-C6 -102°; C1-C2-C7-C8 -4° | 4.02 |

**C=C(/C=C\CC)CC(=O)O**

| conformer | shape | ΔE (kJ/mol) |
| --- | --- | --- |
| 1 | C1-C2-C3-C4 -58°; C3-C4-C5-C6 -122°; C1-C2-C7-C8 112°; C2-C7-C8-O9 -19°; C7-C8-O10-H22 178° | 0.00 |
| 2 | C1-C2-C3-C4 -56°; C3-C4-C5-C6 112°; C1-C2-C7-C8 110°; C2-C7-C8-O9 -20°; C7-C8-O10-H22 178° | 1.60 |
| 3 | C1-C2-C3-C4 -50°; C3-C4-C5-C6 111°; C1-C2-C7-C8 -114°; C2-C7-C8-O9 2°; C7-C8-O10-H22 -179° | 2.08 |
| 4 | C1-C2-C3-C4 -47°; C3-C4-C5-C6 -134°; C1-C2-C7-C8 -115°; C2-C7-C8-O9 6°; C7-C8-O10-H22 -179° | 2.24 |
| 5 | C1-C2-C3-C4 -172°; C3-C4-C5-C6 -120°; C1-C2-C7-C8 -115°; C2-C7-C8-O9 -138°; C7-C8-O10-H22 178° | 3.72 |

**C=C(/C=C/CC)CC(C)=O**

| conformer | shape | ΔE (kJ/mol) |
| --- | --- | --- |
| 1 | C1-C2-C3-C4 178°; C3-C4-C5-C6 -119°; C1-C2-C7-C8 113°; C2-C7-C8-C9 -49° | 0.00 |
| 2 | C1-C2-C3-C4 -179°; C3-C4-C5-C6 -119°; C1-C2-C7-C8 -113°; C2-C7-C8-C9 48° | 0.29 |
| 3 | C1-C2-C3-C4 179°; C3-C4-C5-C6 0°; C1-C2-C7-C8 113°; C2-C7-C8-C9 -48° | 1.05 |
| 4 | C1-C2-C3-C4 -177°; C3-C4-C5-C6 -118°; C1-C2-C7-C8 -14°; C2-C7-C8-C9 -80° | 8.11 |
| 5 | C1-C2-C3-C4 -176°; C3-C4-C5-C6 119°; C1-C2-C7-C8 -15°; C2-C7-C8-C9 -80° | 8.13 |

**C=C(/C=C\CC)CC(C)=O**

| conformer | shape | ΔE (kJ/mol) |
| --- | --- | --- |
| 1 | C1-C2-C3-C4 -175°; C3-C4-C5-C6 -118°; C1-C2-C7-C8 -113°; C2-C7-C8-C9 41° | 0.00 |
| 2 | C1-C2-C3-C4 46°; C3-C4-C5-C6 134°; C1-C2-C7-C8 -121°; C2-C7-C8-C9 51° | 0.21 |
| 3 | C1-C2-C3-C4 -47°; C3-C4-C5-C6 109°; C1-C2-C7-C8 123°; C2-C7-C8-C9 -54° | 0.67 |
| 4 | C1-C2-C3-C4 -57°; C3-C4-C5-C6 -124°; C1-C2-C7-C8 109°; C2-C7-C8-C9 168° | 2.46 |
| 5 | C1-C2-C3-C4 -44°; C3-C4-C5-C6 107°; C1-C2-C7-C8 -106°; C2-C7-C8-C9 83° | 2.54 |

**C=C(/C=C/CC)CCl**

| conformer | shape | ΔE (kJ/mol) |
| --- | --- | --- |
| 1 | C1-C2-C3-C4 180°; C3-C4-C5-C6 -119°; C1-C2-C7-Cl8 109° | 0.00 |
| 2 | C1-C2-C3-C4 179°; C3-C4-C5-C6 0°; C1-C2-C7-Cl8 109° | 0.78 |
| 3 | C1-C2-C3-C4 -180°; C3-C4-C5-C6 -118°; C1-C2-C7-Cl8 0° | 2.49 |
| 4 | C1-C2-C3-C4 180°; C3-C4-C5-C6 -1°; C1-C2-C7-Cl8 0° | 3.23 |
| 5 | C1-C2-C3-C4 36°; C3-C4-C5-C6 -117°; C1-C2-C7-Cl8 -119° | 9.19 |

**C=C(/C=C/CC)CO**

| conformer | shape | ΔE (kJ/mol) |
| --- | --- | --- |
| 1 | C1-C2-C3-C4 -179°; C3-C4-C5-C6 -119°; C1-C2-C7-O8 116°; C2-C7-O8-H20 -52° | 0.00 |
| 2 | C1-C2-C3-C4 -178°; C3-C4-C5-C6 119°; C1-C2-C7-O8 -4°; C2-C7-O8-H20 -64° | 0.84 |